Geometry (computed, isolated molecules, Å, at the energy minimum):

CN(/C=C/CCO)CF, C6H12FNO:

21
C6H12FNO
F 2.96 -0.23 -0.80
H 2.47 0.05 -2.72
H 1.44 2.02 -2.32
C 0.76 1.65 -1.56
H -1.72 -1.76 0.84
O -0.11 -0.89 2.78
C 2.03 -0.40 -1.84
H -2.88 -0.44 0.93
H -0.25 2.00 -1.80
H 1.90 -1.47 -1.96
C -0.97 0.11 0.13
N 0.79 0.21 -1.56
H -2.08 -1.04 3.18
C -0.03 -0.45 -0.65
H -1.11 1.18 0.14
H 0.45 -0.50 2.10
H 1.05 2.08 -0.60
C -1.83 -0.70 1.06
C -1.44 -0.47 2.51
H 0.11 -1.53 -0.63
H -1.56 0.59 2.76

Rotational constants (GHz): 2.632, 0.789, 0.686

CN(/C=C\CCO)CF, C6H12FNO:

21
C6H12FNO
H 0.12 1.41 3.14
H -0.54 -1.64 -2.92
C 0.08 -1.16 -0.46
H 1.10 1.07 0.92
C -0.21 -0.61 -2.79
H -0.71 1.35 -0.12
H 1.90 0.03 2.08
O -1.40 0.68 2.03
H -0.83 0.03 -3.41
F 0.92 1.72 -1.26
H -0.14 -0.32 3.34
H 0.83 -0.53 -3.12
C -0.11 0.49 2.61
H -1.61 -0.13 1.56
C 0.96 0.20 1.56
C 0.62 -1.03 0.77
H 0.80 -1.97 1.27
H -0.05 -2.17 -0.82
C -0.37 1.15 -1.13
N -0.37 -0.23 -1.39
H -0.98 1.66 -1.87

Rotational constants (GHz): 2.437, 1.020, 0.919

CN(/C=C/CCO)C[S@@](C)=O, C7H15NO2S:

26
C7H15NO2S
H 2.40 0.86 -0.46
H 3.00 -0.03 0.95
H -1.02 -0.65 -4.22
C 0.73 -1.38 -1.09
H 3.19 -0.72 -0.67
H -0.62 -0.80 0.95
C 0.32 -0.27 0.97
N 1.28 -0.85 0.12
H -0.52 1.01 3.62
H 1.41 1.36 1.70
H -2.73 1.52 2.82
C 2.53 -0.14 -0.03
O -1.36 0.21 -1.50
H -2.22 0.02 2.07
C -0.43 -1.21 -3.51
C -0.61 1.38 2.60
H -1.00 -2.05 -3.13
O -2.31 1.70 0.86
H -1.87 1.21 0.15
C -2.03 1.10 2.10
H 1.51 -1.87 -1.68
H -0.49 2.46 2.65
H -0.08 -2.07 -0.87
S -0.06 -0.09 -2.15
H 0.50 -1.53 -3.97
C 0.48 0.82 1.72

Rotational constants (GHz): 1.335, 0.650, 0.475

CN(/C=C\CCO)C[SiH3], C6H15NOSi:

24
C6H15NOSi
H -1.78 -1.29 1.91
H 2.31 0.54 -0.60
H 2.57 0.18 1.11
C 1.99 0.78 0.41
H 0.30 -1.36 0.05
H -1.87 0.30 3.73
H 0.21 1.79 2.17
H 0.78 0.18 2.62
C 0.11 0.72 1.93
N 0.57 0.44 0.56
H -1.04 1.31 -2.28
H -0.13 -0.56 -3.34
C -0.24 1.11 -0.41
C -0.40 -1.87 -1.68
C 0.13 -0.58 -2.28
H -1.49 -1.81 -1.58
H -0.18 -2.70 -2.35
O 0.19 -2.19 -0.44
H -2.64 0.94 1.55
Si -1.64 0.13 2.28
H -0.71 2.03 -0.08
C -0.42 0.68 -1.66
H 2.18 1.84 0.61
H 1.22 -0.60 -2.22

Rotational constants (GHz): 1.699, 0.911, 0.791

CN(/C=C/CCl)CC1CCC1, C9H16ClN:

27
C9H16ClN
C -1.69 -0.36 -1.99
H 0.79 1.57 1.06
N 0.57 0.30 -1.37
H 2.49 -0.72 2.13
H -2.22 -2.42 -1.91
H -0.45 2.14 -1.05
H -3.18 -1.47 -3.07
H 2.45 0.61 -0.55
H -0.07 1.74 -2.73
H -0.22 -1.59 -1.14
H -0.06 -1.34 1.43
C 1.53 0.08 -0.30
H 0.64 -0.93 3.79
C 1.93 0.19 2.29
H 1.23 2.25 -1.64
Cl -4.02 -1.28 -0.90
H 2.60 0.97 2.66
C -2.67 -1.45 -2.11
H 1.77 -0.99 -0.28
C 1.04 0.51 1.07
C 0.63 -0.10 3.09
C -0.10 -0.29 1.75
C -0.46 -0.59 -1.48
C 0.30 1.68 -1.71
H 0.28 0.80 3.60
H -2.00 0.63 -2.30
H -1.12 0.07 1.65

Rotational constants (GHz): 1.296, 0.473, 0.375

CN(/C=C\CCl)CC1CCC1, C9H16ClN:

27
C9H16ClN
C -0.79 1.30 -0.40
N 0.14 -0.97 -0.82
C 0.09 1.87 0.74
C -0.61 3.23 0.54
C -1.04 2.76 -0.86
C 1.80 -2.00 0.71
H 2.08 -0.41 -0.59
H 0.05 1.39 1.71
H 1.14 1.92 0.42
H -0.86 0.18 -2.23
H -1.47 3.32 1.20
H 1.52 -3.25 2.41
H -0.30 3.05 -1.62
H 0.74 0.76 -1.79
H -1.46 -1.56 0.46
H -0.01 4.13 0.61
C -0.99 -1.81 -0.50
H -1.74 -1.69 -1.28
C 1.06 -3.05 1.45
Cl 1.07 -4.66 0.60
C 1.35 -1.12 -0.21
H 2.86 -1.96 0.90
H -2.03 3.02 -1.22
H -1.71 0.89 0.02
H -0.69 -2.85 -0.48
H 0.01 -2.82 1.61
C -0.18 0.33 -1.38

Rotational constants (GHz): 2.526, 0.365, 0.346